**Computed reaction enthalpies from bond strengths (gas phase, 298.15 K, bond dissociation enthalpies in kJ/mol, ±2 kJ/mol)**

NS(=O)(=O)c1ccc(Br)cc1 + hydrogen, [H][H] -> NS(=O)(=O)c1ccccc1 + hydrogen bromide, Br; broken C-Br in NS(=O)(=O)c1ccc(Br)cc1 343, H-H in hydrogen, [H][H] 435; formed C-H in NS(=O)(=O)c1ccccc1 473, Br-H in hydrogen bromide, Br 365; ΔH 778 - 838 = -60 kJ/mol